Torsional profiles, calculated (isolated molecules, the rest relaxed at each angle, atoms numbered as in the SMILES, hydrogens last, from a machine-learned potential, ±0.4 kJ/mol)

**FC(F)C[SiH3]**

| F1-C2-C4-Si5 angle (degrees) | energy (kJ/mol) |
| --- | --- |
| -150 | 4 |
| -120 | 10 |
| -90 | 5 |
| -60 | 0 |
| -30 | 5 |
| 0 | 10 |
| 30 | 5 |
| 60 | 0 |
| 90 | 5 |
| 120 | 10 |
| 150 | 4 |
| 180 | 0 |

**CC(=O)[C@@H]1COC(=O)C1**

| C1-C2-C4-C5 angle (degrees) | energy (kJ/mol) |
| --- | --- |
| -150 | 3 |
| -120 | 5 |
| -90 | 0 |
| -60 | 1 |
| -30 | 3 |
| 0 | 5 |
| 30 | 4 |
| 60 | 1 |
| 90 | 3 |
| 120 | 3 |
| 150 | 2 |
| 180 | 1 |

**FCCN=C=S**

| C2-C3-N4-C5 angle (degrees) | energy (kJ/mol) |
| --- | --- |
| -150 | 2 |
| -120 | 1 |
| -90 | 0 |
| -60 | 0 |
| -30 | 0 |
| 0 | 1 |
| 30 | 0 |
| 60 | 0 |
| 90 | 0 |
| 120 | 1 |
| 150 | 2 |
| 180 | 2 |